Conformers (computed, isolated molecules, atoms numbered as in the SMILES, hydrogens last, ±0.004 eV):

CS[C@@]12CCC[C@@](Cl)(/C=C/c3ccccc3)C[C@@H]1C2:

conformer: shape | relative energy (eV)
- 1: C1-S2-C3-C4 75°; C6-C7-C9-C10 7°; C9-C10-C11-C12 22° | 0.000
- 2: C1-S2-C3-C4 75°; C6-C7-C9-C10 -113°; C9-C10-C11-C12 -17° | 0.024
- 3: C1-S2-C3-C4 -75°; C6-C7-C9-C10 3°; C9-C10-C11-C12 19° | 0.133
- 4: C1-S2-C3-C4 73°; C6-C7-C9-C10 123°; C9-C10-C11-C12 -16° | 0.141
- 5: C1-S2-C3-C4 74°; C6-C7-C9-C10 4°; C9-C10-C11-C12 161° | 0.146

CS[C@@]12CCC[C@@](Cl)(/C=C/c3ccccc3)C[C@H]1C2:

- 1: C1-S2-C3-C4 86°; C6-C7-C9-C10 126°; C9-C10-C11-C12 -18° | 0.000
- 2: C1-S2-C3-C4 84°; C6-C7-C9-C10 -119°; C9-C10-C11-C12 167° | 0.004
- 3: C1-S2-C3-C4 85°; C6-C7-C9-C10 8°; C9-C10-C11-C12 -177° | 0.014
- 4: C1-S2-C3-C4 84°; C6-C7-C9-C10 9°; C9-C10-C11-C12 172° | 0.016